# Reaction enthalpies from bond strengths (computed, isolated molecules, 298.15 K, bond dissociation enthalpies in kJ/mol, machine-learned potential, ±2 kJ/mol)

Cc1nc(N(C)C)cs1 + CCl (chloromethane) -> CC (ethane) + CN(C)c1csc(Cl)n1; broken C-C in Cc1nc(N(C)C)cs1 435.8, C-Cl in CCl (chloromethane) 349.7; formed C-C in CC (ethane) 376.5, C-Cl in CN(C)c1csc(Cl)n1 390.3; ΔH 785.5 - 766.8 = 18.7 kJ/mol

Cc1nc([N+](=O)[O-])cs1 + Cl (hydrogen chloride) -> CCl (chloromethane) + O=[N+]([O-])c1cscn1; broken C-C in Cc1nc([N+](=O)[O-])cs1 445.9, Cl-H in Cl (hydrogen chloride) 431.1; formed C-Cl in CCl (chloromethane) 349.7, C-H in O=[N+]([O-])c1cscn1 472.3; ΔH 877.0 - 822.0 = 55.0 kJ/mol

Clc1nccs1 + [H][H] (hydrogen) -> Cl (hydrogen chloride) + c1cscn1; broken Cl-C in Clc1nccs1 389.3, H-H in [H][H] (hydrogen) 435.4; formed Cl-H in Cl (hydrogen chloride) 431.1, C-H in c1cscn1 467.2; ΔH 824.7 - 898.3 = -73.6 kJ/mol

FC(F)(F)c1csc(-c2ccccc2)n1 + Br (hydrogen bromide) -> FC(F)(F)c1csc(Br)n1 + c1ccccc1 (benzene); broken C-C in FC(F)(F)c1csc(-c2ccccc2)n1 505.6, Br-H in Br (hydrogen bromide) 364.7; formed C-Br in FC(F)(F)c1csc(Br)n1 329.3, C-H in c1ccccc1 (benzene) 471.0; ΔH 870.3 - 800.3 = 70.0 kJ/mol